Computed vibrations of OB(O)CC(=S)OCC(F)(F)F, C4H6BF3O3S (isolated molecules, harmonic)

Frequencies (harmonic, cm-1): 23, 38, 55, 65, 115, 159, 209, 226, 290, 308, 367, 426, 428, 498, 531, 542, 577, 612, 621, 685, 704, 763, 820, 864, 880, 981, 1036, 1062, 1088, 1132, 1198, 1207, 1211, 1274, 1291, 1317, 1345, 1377, 1446, 1456, 1465, 1492, 3047, 3084, 3131, 3146, 3714, 3850
Zero-point energy: 312 kJ/mol
Entropy at 298.15 K (vibrations below 60 cm^-1 counted as 60): 468.7 J/(mol K)
Rotational constants (GHz): 1.439, 0.366, 0.322